**Computed reaction enthalpies from bond strengths (isolated molecules, 298.15 K, bond dissociation enthalpies in kJ/mol, machine-learned potential, ±2 kJ/mol)**

C=NOC(=O)CC1CO1 + chlorine, ClCl → C=NOC(=O)CC1OC1Cl + hydrogen chloride, Cl; broken C-H in C=NOC(=O)CC1CO1 435, Cl-Cl in chlorine, ClCl 242; formed C-Cl in C=NOC(=O)CC1OC1Cl 375, H-Cl in hydrogen chloride, Cl 431; ΔH 677 - 806 = -129 kJ/mol

C=NOC(=O)CCCO + hydrogen, [H][H] → ethanol, CCO + C=NOC(C)=O; broken C-C in C=NOC(=O)CCCO 366, H-H in hydrogen, [H][H] 435; formed C-H in ethanol, CCO 426, C-H in C=NOC(C)=O 413; ΔH 801 - 839 = -38 kJ/mol

C=NOC(=O)CCN + methane, C → COC(=O)CCN + C=N; broken O-N in C=NOC(=O)CCN 210, C-H in methane, C 438; formed O-C in COC(=O)CCN 369, N-H in C=N 367; ΔH 648 - 736 = -88 kJ/mol

C=NOC(=O)CN + bromine, BrBr → hydrogen bromide, Br + NCC(=O)ON=CBr; broken H-C in C=NOC(=O)CN 439, Br-Br in bromine, BrBr 192; formed H-Br in hydrogen bromide, Br 365, C-Br in NCC(=O)ON=CBr 311; ΔH 631 - 676 = -45 kJ/mol

C=NOC(=O)CNC(C)=O + methane, C → N-methylacetamide, CNC(C)=O + C=NOC(C)=O; broken N-C in C=NOC(=O)CNC(C)=O 387, C-H in methane, C 438; formed N-C in N-methylacetamide, CNC(C)=O 394, C-H in C=NOC(C)=O 413; ΔH 825 - 807 = 18 kJ/mol

C=NOC(=O)CP(C)C + hydrogen, [H][H] → CP(C)CC=O + C=NO; broken C-O in C=NOC(=O)CP(C)C 301, H-H in hydrogen, [H][H] 435; formed C-H in CP(C)CC=O 370, O-H in C=NO 351; ΔH 736 - 721 = 15 kJ/mol